Distorted molecules: calculated positions (Å), relaxed positions (Å), forces (eV/Å, ±0.009) and work on the way back, half of force times distance (eV); atoms in the order of the SMILES, hydrogens last

# N#C[C@](N)(C=O)CCl

13
positions, relaxed positions, forces, work
N -2.622 0.882 -0.590 -2.622 0.882 -0.590 0.076 -0.065 -0.076 0.000
C -1.577 0.429 -0.391 -1.577 0.429 -0.391 -0.015 0.055 0.446 0.000
C -0.233 -0.093 -0.079 -0.233 -0.093 -0.079 -0.281 -2.080 -2.542 0.000
N -0.094 -1.433 -0.593 -0.094 -1.433 -0.593 0.038 -1.060 -1.660 0.000
C -0.068 -0.286 1.334 -0.075 0.023 1.456 -1.707 18.109 -6.238 2.423
O 0.056 -0.941 2.157 0.056 -0.941 2.157 1.918 -13.167 11.060 0.000
C 0.767 0.848 -0.753 0.767 0.848 -0.753 0.240 0.125 0.585 0.000
Cl 2.430 0.385 -0.320 2.430 0.385 -0.320 -0.043 -0.026 -0.035 0.000
H 0.857 -1.741 -0.422 0.857 -1.741 -0.422 -0.008 -0.005 -0.113 0.000
H -0.692 -2.060 -0.069 -0.692 -2.060 -0.069 -0.036 -0.053 -0.108 0.000
H -0.099 1.049 1.859 -0.099 1.049 1.859 -0.029 -1.645 -1.450 0.000
H 0.617 1.872 -0.426 0.617 1.872 -0.426 -0.023 -0.049 0.095 0.000
H 0.666 0.777 -1.830 0.666 0.777 -1.830 -0.129 -0.139 0.035 0.000

Sum of the work: 2.423 eV. Energy above the relaxed shape: 2.914 eV

# C=C[C@H](C#N)OC(=O)Cc1ccc(OC)cc1

30
positions, relaxed positions, forces, work
C 1.959 -0.881 -1.095 1.986 -0.837 -0.960 1.908 3.859 8.490 0.684
C 3.084 -0.440 -0.371 3.157 -0.478 -0.446 0.294 -3.221 -4.827 0.253
C 3.270 0.093 0.958 3.319 0.198 0.889 0.406 4.501 -0.724 0.271
C 4.169 -0.604 1.805 4.141 -0.625 1.791 -0.205 -0.834 0.028 0.011
N 4.778 -1.290 2.488 4.816 -1.278 2.464 1.013 -0.635 0.884 0.005
O 2.106 0.361 1.621 2.068 0.406 1.538 -2.680 1.507 0.405 0.068
C 1.456 1.659 1.230 1.496 1.617 1.310 -2.934 -7.252 4.889 0.289
O 1.977 2.478 0.692 2.029 2.500 0.697 4.401 5.846 -4.401 0.168
C 0.081 1.675 1.781 0.104 1.651 1.883 0.020 -3.409 3.180 0.203
C -0.858 0.738 0.960 -0.809 0.818 1.015 3.795 3.324 5.294 0.372
C -1.232 1.226 -0.161 -1.260 1.307 -0.204 -3.542 4.236 -9.725 0.430
C -2.111 0.522 -1.145 -2.044 0.528 -1.052 2.408 -2.277 6.248 0.364
C -2.437 -0.866 -0.635 -2.384 -0.769 -0.673 -1.422 6.114 -8.075 0.412
O -3.156 -1.714 -1.437 -3.143 -1.613 -1.415 1.854 -0.485 3.849 0.030
C -3.503 -1.081 -2.525 -3.604 -1.133 -2.664 -5.363 -0.577 -7.179 0.785
C -1.884 -1.176 0.452 -1.936 -1.272 0.551 -0.064 -8.255 7.229 0.756
C -1.199 -0.466 1.377 -1.155 -0.485 1.379 0.222 -1.488 -0.067 0.019
H 1.075 -0.759 -0.452 1.055 -0.676 -0.436 -0.186 -0.264 -0.968 -0.017
H 1.943 -1.307 -1.973 1.942 -1.308 -1.931 0.194 -1.940 -4.382 -0.091
H 4.101 -0.635 -0.836 4.084 -0.653 -0.979 -1.234 0.377 0.274 -0.012
H 3.771 1.151 0.800 3.814 1.161 0.756 -0.458 -1.640 0.021 -0.019
H 0.165 1.201 2.886 0.125 1.255 2.896 -0.129 1.028 -2.409 0.018
H -0.183 2.690 1.939 -0.214 2.690 1.907 -0.758 0.838 -0.402 0.018
H -0.905 2.346 -0.533 -0.992 2.311 -0.509 -0.742 -2.955 1.154 0.098
H -2.387 0.960 -2.025 -2.379 0.940 -1.992 -0.665 0.919 -1.903 -0.043
H -4.327 -0.240 -2.451 -4.245 -0.258 -2.539 1.829 -1.269 0.348 0.071
H -2.759 -0.806 -3.319 -2.771 -0.882 -3.322 0.053 0.089 1.350 -0.006
H -4.113 -1.933 -3.158 -4.178 -1.943 -3.101 1.155 1.955 1.341 -0.009
H -2.161 -2.289 0.804 -2.211 -2.279 0.829 0.695 2.277 -0.847 -0.017
H -0.791 -0.919 2.235 -0.803 -0.889 2.319 0.135 -0.370 0.925 0.032

Sum of the work: 5.144 eV. Energy above the relaxed shape: 5.197 eV

# CC#CC[C@](N)(O)F

16
positions, relaxed positions, forces, work
C -0.861 2.597 1.807 -0.861 2.597 1.807 -0.010 0.011 -0.001 0.000
C -0.782 1.326 1.094 -0.782 1.326 1.094 0.007 -0.011 -0.017 0.000
C -0.745 0.282 0.490 -0.745 0.282 0.490 0.031 0.054 0.063 0.000
C -0.623 -0.978 -0.238 -0.623 -0.978 -0.238 2.628 0.289 2.344 0.000
C 0.711 -1.061 -0.976 0.711 -1.061 -0.976 0.077 0.011 0.090 0.000
N 0.898 -2.332 -1.567 0.898 -2.332 -1.567 -0.014 0.014 0.003 0.000
O 1.793 -0.819 -0.170 1.793 -0.819 -0.170 0.002 0.017 -0.016 0.000
F 0.674 -0.050 -1.957 0.674 -0.050 -1.957 -0.015 -0.012 -0.002 0.000
H -1.084 2.439 2.860 -1.084 2.439 2.860 0.001 -0.001 -0.007 0.000
H 0.081 3.137 1.734 0.081 3.137 1.734 0.004 0.000 0.005 0.000
H -1.642 3.224 1.381 -1.642 3.224 1.381 0.000 -0.005 0.010 0.000
H -0.667 -1.820 0.451 -0.667 -1.820 0.451 0.054 0.017 0.030 0.000
H -1.365 -1.074 -0.903 -1.430 -1.083 -0.962 -2.771 -0.357 -2.487 0.165
H 0.233 -2.471 -2.313 0.233 -2.471 -2.313 0.001 -0.008 -0.012 0.000
H 1.833 -2.389 -1.947 1.833 -2.389 -1.947 -0.005 0.001 0.002 0.000
H 1.610 -0.005 0.313 1.610 -0.005 0.313 0.007 -0.020 -0.006 0.000

Sum of the work: 0.165 eV. Energy above the relaxed shape: 0.151 eV

# CC/C=C/C(=O)CCc1ccccc1

30
positions, relaxed positions, forces, work
C 1.685 -2.013 1.452 1.716 -2.039 1.438 1.632 -1.231 -0.391 0.044
C 2.463 -0.687 1.533 2.402 -0.678 1.535 -3.782 0.323 0.809 0.118
C 1.507 0.409 1.040 1.506 0.417 1.054 1.200 -1.072 0.790 0.001
C 1.795 1.196 0.018 1.785 1.222 0.022 -0.829 1.063 -0.097 0.018
C 0.891 2.254 -0.499 0.884 2.248 -0.530 0.370 -0.145 -1.730 0.026
O 1.195 2.821 -1.563 1.195 2.834 -1.554 -0.426 -0.469 1.444 0.003
C -0.456 2.523 0.142 -0.451 2.560 0.119 -0.091 1.781 -0.984 0.044
C -1.628 1.990 -0.746 -1.603 1.996 -0.729 0.579 -0.858 2.214 0.023
C -1.561 0.479 -0.813 -1.568 0.495 -0.809 -1.059 2.036 0.655 0.021
C -0.966 -0.130 -1.868 -0.936 -0.148 -1.872 1.252 -1.833 -1.273 0.038
C -0.854 -1.531 -1.905 -0.852 -1.536 -1.916 -0.369 -0.062 -0.209 0.001
C -1.445 -2.320 -0.907 -1.400 -2.301 -0.893 0.619 1.464 -0.137 0.027
C -2.024 -1.685 0.181 -2.035 -1.670 0.172 -0.544 1.517 0.036 0.014
C -2.114 -0.249 0.209 -2.117 -0.283 0.211 -0.024 -2.856 0.585 0.049
H 0.783 -2.023 2.041 0.800 -2.055 2.029 -0.331 0.187 0.115 -0.006
H 2.334 -2.858 1.819 2.369 -2.830 1.802 -0.620 0.763 -0.239 0.002
H 1.452 -2.258 0.402 1.443 -2.260 0.406 -0.130 0.196 0.425 0.001
H 2.651 -0.480 2.576 2.671 -0.486 2.576 0.413 0.054 0.285 0.004
H 3.331 -0.719 0.979 3.326 -0.676 0.957 1.866 0.021 -1.112 0.008
H 0.579 0.478 1.583 0.556 0.509 1.568 -0.214 0.078 0.036 0.003
H 2.718 1.089 -0.501 2.720 1.119 -0.517 0.551 0.009 -0.407 0.004
H -0.478 2.223 1.167 -0.512 2.175 1.136 -0.288 -0.599 0.529 0.011
H -0.560 3.637 0.167 -0.532 3.646 0.159 0.150 -0.721 -0.070 -0.001
H -1.528 2.399 -1.702 -1.531 2.425 -1.728 0.134 0.740 -1.441 0.028
H -2.566 2.327 -0.290 -2.548 2.323 -0.294 0.129 -0.129 -0.174 0.002
H -0.507 0.432 -2.673 -0.503 0.446 -2.668 -0.117 0.166 0.113 0.001
H -0.358 -2.039 -2.738 -0.361 -2.018 -2.750 -0.185 0.368 0.261 0.003
H -1.370 -3.368 -0.991 -1.338 -3.380 -0.927 -0.053 -1.010 0.126 0.009
H -2.478 -2.247 0.987 -2.471 -2.259 0.968 0.050 -0.047 -0.050 0.001
H -2.631 0.191 1.053 -2.617 0.204 1.040 0.116 0.263 -0.111 0.003

Sum of the work: 0.501 eV. Energy above the relaxed shape: 0.498 eV